# Calculated electron affinities of radicals (isolated molecules, 298.15 K, ±0.4 kcal/mol)

radical: anion, electron affinity (kcal/mol)
- NC(=O)[C]1C=C1: NC(=O)[C-]1C=C1, 15.3
- [NH]CC1C=C1: [NH-]CC1C=C1, 15.7
- [NH]CC1=CC1: [NH-]CC1=CC1, 22.0
- [NH]CC1C=C1c1ccncc1: [NH-]CC1C=C1c1ccncc1, 25.4
- [NH]C1=CC1: [NH-]C1=CC1, 33.6
- [NH]CC1=CC1O: [NH-]CC1=CC1O, 33.9
- NCC1=CC1[O]: NCC1=CC1[O-], 39.0
- [NH]C1=CC1c1ccco1: [NH-]C1=CC1c1ccco1, 43.0
- NCC1C=C1C[O]: NCC1C=C1C[O-], 55.9
- [NH]C(=O)C1C=C1: [NH-]C(=O)C1C=C1, 62.0
- [NH]C(=O)C1=CC1: [NH-]C(=O)C1=CC1, 69.7
- NCC1C=C1B([O])O: NCC1C=C1B([O-])O, 73.8
- NCC1C=C1C([O])=O: NCC1C=C1C(=O)[O-], 90.2